# Bond strengths of O=C(O)CCc1cccc(C2CC2)c1 (calculated, isolated molecules, 298.15 K, ±2 kJ/mol)

| bond | radicals formed | bond dissociation enthalpy (kJ/mol) |
| --- | --- | --- |
| C-C | [CH2]C(=O)O + [CH2]c1cccc(C2CC2)c1 | 310 |
| C-H | O=C(O)C[CH]c1cccc(C2CC2)c1 + [H] | 373 |
| C-C | O=[C]O + [CH2]Cc1cccc(C2CC2)c1 | 391 |
| C-H | O=C(O)[CH]Cc1cccc(C2CC2)c1 + [H] | 396 |
| C-H | O=C(O)CCc1cccc([C]2CC2)c1 + [H] | 408 |
| C-C | [CH2]CC(=O)O + [c]1cccc(C2CC2)c1 | 430 |
| C-H | O=C(O)CCc1cccc(C2[CH]C2)c1 + [H] | 456 |
| O-H | [O]C(=O)CCc1cccc(C2CC2)c1 + [H] | 456 |
| C-O | O=[C]CCc1cccc(C2CC2)c1 + [OH] | 456 |
| C-H | O=C(O)CCc1[c]c(C2CC2)ccc1 + [H] | 469 |
| C-H | O=C(O)CCc1[c]ccc(C2CC2)c1 + [H] | 469 |
| C-C | O=C(O)CCc1c[c]ccc1 + [CH]1CC1 | 470 |
| C-H | O=C(O)CCc1c[c]cc(C2CC2)c1 + [H] | 470 |
| C-H | O=C(O)CCc1cc[c]c(C2CC2)c1 + [H] | 470 |